**Conformers of C[C@@H]1[C@@H](/C=N/O)CC[C@H]2CCN[C@@]23CCCS[C@@H]13 (calculated, gas phase, atoms numbered as in the SMILES, hydrogens last, ±0.004 eV)**

conformer: shape | ΔE (eV)
- 1: C2-C3-C4-N5 -123°; C4-N5-O6-H25 -180°; N12 on C13 axial; C9 on C13 equatorial; C2 on C18 axial | 0.000
- 2: C2-C3-C4-N5 -122°; C4-N5-O6-H25 -179°; N12 on C13 axial; C9 on C13 equatorial; C2 on C18 axial | 0.015
- 3: C2-C3-C4-N5 98°; C4-N5-O6-H25 -179°; N12 on C13 axial; C9 on C13 equatorial; C2 on C18 axial | 0.073